# Conformers, computed (isolated molecules, atoms numbered as in the SMILES, hydrogens last, ±0.4 kJ/mol)

## C#CCCOC(=N)CCF

conformer	shape	energy above the lowest (kJ/mol)
1	C2-C3-C4-O5 -175°; C3-C4-O5-C6 -80°; C4-O5-C6-N7 -1°; O5-C6-C8-C9 166°; C6-C8-C9-F10 68°	0.0
2	C2-C3-C4-O5 63°; C3-C4-O5-C6 -176°; C4-O5-C6-N7 -4°; O5-C6-C8-C9 -62°; C6-C8-C9-F10 -65°	0.0
3	C2-C3-C4-O5 -55°; C3-C4-O5-C6 -76°; C4-O5-C6-N7 -4°; O5-C6-C8-C9 -68°; C6-C8-C9-F10 179°	0.2
4	C2-C3-C4-O5 63°; C3-C4-O5-C6 -176°; C4-O5-C6-N7 -3°; O5-C6-C8-C9 -63°; C6-C8-C9-F10 -179°	1.3
5	C2-C3-C4-O5 -174°; C3-C4-O5-C6 -82°; C4-O5-C6-N7 1°; O5-C6-C8-C9 -63°; C6-C8-C9-F10 -178°	1.5

## C#CCCOC(=N)CNC(C)=O

conformer	shape	energy above the lowest (kJ/mol)
1	C2-C3-C4-O5 -55°; C3-C4-O5-C6 -74°; C4-O5-C6-N7 -11°; O5-C6-C8-N9 -74°; C6-C8-N9-C10 -81°	0.0
2	C2-C3-C4-O5 180°; C3-C4-O5-C6 178°; C4-O5-C6-N7 1°; O5-C6-C8-N9 -174°; C6-C8-N9-C10 -102°	0.6
3	C2-C3-C4-O5 65°; C3-C4-O5-C6 -177°; C4-O5-C6-N7 -4°; O5-C6-C8-N9 170°; C6-C8-N9-C10 102°	2.5
4	C2-C3-C4-O5 -179°; C3-C4-O5-C6 179°; C4-O5-C6-N7 0°; O5-C6-C8-N9 -106°; C6-C8-N9-C10 -81°	4.9
5	C2-C3-C4-O5 67°; C3-C4-O5-C6 -178°; C4-O5-C6-N7 0°; O5-C6-C8-N9 180°; C6-C8-N9-C10 -177°	5.7

## C#CCCOC(=N)Cc1ccccc1

conformer	shape	energy above the lowest (kJ/mol)
1	C2-C3-C4-O5 173°; C3-C4-O5-C6 80°; C4-O5-C6-N7 0°; O5-C6-C8-C9 175°; C6-C8-C9-C10 -85°	0.0
2	C2-C3-C4-O5 58°; C3-C4-O5-C6 78°; C4-O5-C6-N7 2°; O5-C6-C8-C9 180°; C6-C8-C9-C10 -88°	0.5
3	C2-C3-C4-O5 57°; C3-C4-O5-C6 77°; C4-O5-C6-N7 1°; O5-C6-C8-C9 176°; C6-C8-C9-C10 -85°	0.6
4	C2-C3-C4-O5 66°; C3-C4-O5-C6 -178°; C4-O5-C6-N7 -2°; O5-C6-C8-C9 179°; C6-C8-C9-C10 90°	1.7
5	C2-C3-C4-O5 66°; C3-C4-O5-C6 -175°; C4-O5-C6-N7 -2°; O5-C6-C8-C9 -178°; C6-C8-C9-C10 -91°	1.8

## C#CCCOC(=N)Cc1ccco1

conformer	shape	energy above the lowest (kJ/mol)
1	C2-C3-C4-O5 -59°; C3-C4-O5-C6 -77°; C4-O5-C6-N7 -1°; O5-C6-C8-C9 172°; C6-C8-C9-C10 99°	0.0
2	C2-C3-C4-O5 -60°; C3-C4-O5-C6 -78°; C4-O5-C6-N7 0°; O5-C6-C8-C9 -173°; C6-C8-C9-C10 -101°	0.3
3	C2-C3-C4-O5 -65°; C3-C4-O5-C6 178°; C4-O5-C6-N7 2°; O5-C6-C8-C9 -171°; C6-C8-C9-C10 -101°	1.0
4	C2-C3-C4-O5 -65°; C3-C4-O5-C6 178°; C4-O5-C6-N7 2°; O5-C6-C8-C9 170°; C6-C8-C9-C10 100°	1.4

## C#CCCOC(C)=N

conformer	shape	energy above the lowest (kJ/mol)
1	C2-C3-C4-O5 175°; C3-C4-O5-C6 82°; C4-O5-C6-C7 179°	0.0
2	C2-C3-C4-O5 180°; C3-C4-O5-C6 179°; C4-O5-C6-C7 179°	0.2
3	C2-C3-C4-O5 59°; C3-C4-O5-C6 78°; C4-O5-C6-C7 -178°	1.1
4	C2-C3-C4-O5 -66°; C3-C4-O5-C6 178°; C4-O5-C6-C7 -179°	1.8
5	C2-C3-C4-O5 180°; C3-C4-O5-C6 179°; C4-O5-C6-C7 -180°	9.5

## C#CCOC(=N)CC(F)(F)F

conformer	shape	energy above the lowest (kJ/mol)
1	C2-C3-O4-C5 -179°; C3-O4-C5-N6 -2°; O4-C5-C7-C8 -102°; C5-C7-C8-F9 178°	0.0
2	C2-C3-O4-C5 -178°; C3-O4-C5-N6 0°; O4-C5-C7-C8 123°; C5-C7-C8-F9 64°	0.0
3	C2-C3-O4-C5 81°; C3-O4-C5-N6 1°; O4-C5-C7-C8 -107°; C5-C7-C8-F9 176°	1.8
4	C2-C3-O4-C5 78°; C3-O4-C5-N6 5°; O4-C5-C7-C8 101°; C5-C7-C8-F9 63°	2.4
5	C2-C3-O4-C5 72°; C3-O4-C5-N6 -6°; O4-C5-C7-C8 -75°; C5-C7-C8-F9 65°	8.5